A distorted molecule: computed positions (Å) and forces (kcal/mol/Å, ±0.2); atoms in the order of the SMILES, hydrogens last

C#CCC(=O)/C(=C\C=C)CCl:

Energy above the relaxed shape: 28.0 kcal/mol

atom  x (Å)   y (Å)   z (Å)   Fx (kcal/mol/Å)  Fy (kcal/mol/Å)  Fz (kcal/mol/Å)
C1    -1.874  0.379   2.829   6.2              43.2             63.8
C2    -2.028  -0.182  1.821   -0.1             -84.3            -125.2
C3    -2.001  -1.039  0.545   -42.2            83.2             30.9
C4    -0.695  -1.089  -0.085  96.2             -58.9            -70.5
O5    -0.111  -2.195  -0.340  -49.1            67.8             28.7
C6    -0.047  0.179   -0.641  -154.8           -7.8             44.0
C7    1.189   0.426   -0.673  155.5            -24.2            -15.6
C8    2.303   -0.556  -0.460  -115.5           -7.0             22.6
C9    3.532   -0.245  -0.570  97.4             17.9             -17.7
C10   -0.994  1.337   -0.853  -18.9            -5.2             5.0
Cl11  -2.049  1.052   -2.271  -2.1             -2.5             -12.3
H12   -1.810  1.009   3.642   2.7              15.0             27.5
H13   -2.761  -0.582  -0.150  19.0             -10.4            9.5
H14   -2.315  -1.993  0.756   -15.3            -51.5            13.5
H15   1.608   1.348   -1.007  -6.6             21.4             -3.3
H16   1.975   -1.516  -0.120  2.5              -10.7            0.7
H17   3.811   0.745   -0.948  4.8              -8.5             6.4
H18   4.308   -1.003  -0.381  -7.0             16.3             -3.5
H19   -1.764  1.540   -0.075  26.4             -5.5             -3.6
H20   -0.413  2.212   -1.066  0.9              11.7             -0.7